# Calculated enthalpies of isomers (gas phase, 298.15 K, machine-learned potential, ±0.6 kcal/mol)

## C7H11NO2

| isomer | relative enthalpy (kcal/mol) |
| --- | --- |
| CN(C)C(=O)C(=O)C1CC1 | 0.0 |
| C=C(C=O)[C@H]1NCCCO1 | 7.1 |
| C#CC[C@H](C(=O)O)N(C)C | 17.6 |

## C11H18F3NO4

| isomer | relative enthalpy (kcal/mol) |
| --- | --- |
| C[C@]1(O[C@H]2C[C@H](OC(F)(F)F)CCO2)CNCOC1 | 0.0 |
| CC[C@H]1CC[C@H](OC)[C@@](N(O)C(=O)O)(C(F)(F)F)C1 | 4.4 |